Computed reaction enthalpies from bond strengths (isolated molecules, 298.15 K, bond dissociation enthalpies in kJ/mol, machine-learned potential, ±3 kJ/mol)

CC(=O)Nc1cccc(NC(=O)CC(C)(C)C)c1 + hydrogen chloride (Cl) -> CC(=O)Nc1cccc(NC(=O)C(Cl)C(C)(C)C)c1 + hydrogen ([H][H]); broken C-H in CC(=O)Nc1cccc(NC(=O)CC(C)(C)C)c1 395, Cl-H in hydrogen chloride (Cl) 431; formed C-Cl in CC(=O)Nc1cccc(NC(=O)C(Cl)C(C)(C)C)c1 328, H-H in hydrogen ([H][H]) 435; ΔH 826 - 763 = 63 kJ/mol

CC(=O)Nc1cccc(NC(=O)CN(C)C)c1 + water (O) -> acetic acid (CC(=O)O) + CN(C)CC(=O)Nc1cccc(N)c1; broken C-N in CC(=O)Nc1cccc(NC(=O)CN(C)C)c1 351, O-H in water (O) 496; formed C-O in acetic acid (CC(=O)O) 457, N-H in CN(C)CC(=O)Nc1cccc(N)c1 382; ΔH 847 - 839 = 8 kJ/mol